## Calculated interaction energies (gas phase, molecules kept rigid in the shapes that they have in contact, zero with the same shapes far apart, from a machine-learned potential, ±0.4 kJ/mol)

### NNC(N)=S and ammonia (N), H···N

{"distance_angstrom": 1.60, "interaction_energy_kj_per_mol": -14.1}
{"distance_angstrom": 1.80, "interaction_energy_kj_per_mol": -31.2}
{"distance_angstrom": 2.00, "interaction_energy_kj_per_mol": -35.0}
{"distance_angstrom": 2.20, "interaction_energy_kj_per_mol": -32.9}
{"distance_angstrom": 2.40, "interaction_energy_kj_per_mol": -28.7}
{"distance_angstrom": 2.70, "interaction_energy_kj_per_mol": -22.0}
{"distance_angstrom": 3.00, "interaction_energy_kj_per_mol": -16.3}
{"distance_angstrom": 3.50, "interaction_energy_kj_per_mol": -10.0}
{"distance_angstrom": 4.00, "interaction_energy_kj_per_mol": -6.3}
{"distance_angstrom": 5.00, "interaction_energy_kj_per_mol": -3.0}
{"distance_angstrom": 6.00, "interaction_energy_kj_per_mol": -1.5}
{"distance_angstrom": 8.00, "interaction_energy_kj_per_mol": -0.6}

### C/C=C/C=C/O and acetonitrile (CC#N), H···N

{"distance_angstrom": 1.74, "interaction_energy_kj_per_mol": -14.1}
{"distance_angstrom": 1.94, "interaction_energy_kj_per_mol": -26.6}
{"distance_angstrom": 2.14, "interaction_energy_kj_per_mol": -29.5}
{"distance_angstrom": 2.34, "interaction_energy_kj_per_mol": -28.0}
{"distance_angstrom": 2.54, "interaction_energy_kj_per_mol": -24.8}
{"distance_angstrom": 2.84, "interaction_energy_kj_per_mol": -19.6}
{"distance_angstrom": 3.14, "interaction_energy_kj_per_mol": -15.1}
{"distance_angstrom": 3.64, "interaction_energy_kj_per_mol": -9.7}
{"distance_angstrom": 4.14, "interaction_energy_kj_per_mol": -6.4}
{"distance_angstrom": 5.14, "interaction_energy_kj_per_mol": -3.1}
{"distance_angstrom": 6.14, "interaction_energy_kj_per_mol": -1.6}
{"distance_angstrom": 8.14, "interaction_energy_kj_per_mol": -0.6}

### CP(C)C#[N+][O-] and methylamine (CN), C···N

{"distance_angstrom": 2.87, "interaction_energy_kj_per_mol": -15.4}
{"distance_angstrom": 3.07, "interaction_energy_kj_per_mol": -22.9}
{"distance_angstrom": 3.27, "interaction_energy_kj_per_mol": -24.7}
{"distance_angstrom": 3.47, "interaction_energy_kj_per_mol": -23.6}
{"distance_angstrom": 3.67, "interaction_energy_kj_per_mol": -21.4}
{"distance_angstrom": 3.97, "interaction_energy_kj_per_mol": -17.5}
{"distance_angstrom": 4.27, "interaction_energy_kj_per_mol": -13.8}
{"distance_angstrom": 4.77, "interaction_energy_kj_per_mol": -9.2}
{"distance_angstrom": 5.27, "interaction_energy_kj_per_mol": -6.1}
{"distance_angstrom": 6.27, "interaction_energy_kj_per_mol": -3.0}
{"distance_angstrom": 7.27, "interaction_energy_kj_per_mol": -1.7}
{"distance_angstrom": 9.27, "interaction_energy_kj_per_mol": -0.7}

### CS/C=C/CS and acetaldehyde (CC=O), S···C

{"distance_angstrom": 3.24, "interaction_energy_kj_per_mol": -20.1}
{"distance_angstrom": 3.44, "interaction_energy_kj_per_mol": -24.5}
{"distance_angstrom": 3.64, "interaction_energy_kj_per_mol": -25.6}
{"distance_angstrom": 3.84, "interaction_energy_kj_per_mol": -24.9}
{"distance_angstrom": 4.04, "interaction_energy_kj_per_mol": -23.1}
{"distance_angstrom": 4.34, "interaction_energy_kj_per_mol": -19.8}
{"distance_angstrom": 4.64, "interaction_energy_kj_per_mol": -16.3}
{"distance_angstrom": 5.14, "interaction_energy_kj_per_mol": -11.2}
{"distance_angstrom": 5.64, "interaction_energy_kj_per_mol": -7.4}
{"distance_angstrom": 6.64, "interaction_energy_kj_per_mol": -3.0}
{"distance_angstrom": 7.64, "interaction_energy_kj_per_mol": -1.3}
{"distance_angstrom": 9.64, "interaction_energy_kj_per_mol": -0.4}

### [SiH3]C1=CCC1 and trimethylamine (CN(C)C), C···C

{"distance_angstrom": 3.28, "interaction_energy_kj_per_mol": -7.1}
{"distance_angstrom": 3.48, "interaction_energy_kj_per_mol": -13.0}
{"distance_angstrom": 3.68, "interaction_energy_kj_per_mol": -14.4}
{"distance_angstrom": 3.88, "interaction_energy_kj_per_mol": -13.7}
{"distance_angstrom": 4.08, "interaction_energy_kj_per_mol": -12.0}
{"distance_angstrom": 4.38, "interaction_energy_kj_per_mol": -9.3}
{"distance_angstrom": 4.68, "interaction_energy_kj_per_mol": -7.0}
{"distance_angstrom": 5.18, "interaction_energy_kj_per_mol": -4.2}
{"distance_angstrom": 5.68, "interaction_energy_kj_per_mol": -2.6}
{"distance_angstrom": 6.68, "interaction_energy_kj_per_mol": -1.1}
{"distance_angstrom": 7.68, "interaction_energy_kj_per_mol": -0.5}
{"distance_angstrom": 9.68, "interaction_energy_kj_per_mol": -0.2}

### furan (c1ccoc1) and cyclopentane (C1CCCC1), C···C

{"distance_angstrom": 3.38, "interaction_energy_kj_per_mol": -4.4}
{"distance_angstrom": 3.58, "interaction_energy_kj_per_mol": -10.6}
{"distance_angstrom": 3.78, "interaction_energy_kj_per_mol": -12.0}
{"distance_angstrom": 3.98, "interaction_energy_kj_per_mol": -11.2}
{"distance_angstrom": 4.18, "interaction_energy_kj_per_mol": -9.7}
{"distance_angstrom": 4.48, "interaction_energy_kj_per_mol": -7.2}
{"distance_angstrom": 4.78, "interaction_energy_kj_per_mol": -5.2}
{"distance_angstrom": 5.28, "interaction_energy_kj_per_mol": -3.0}
{"distance_angstrom": 5.78, "interaction_energy_kj_per_mol": -1.8}
{"distance_angstrom": 6.78, "interaction_energy_kj_per_mol": -0.7}
{"distance_angstrom": 7.78, "interaction_energy_kj_per_mol": -0.3}
{"distance_angstrom": 9.78, "interaction_energy_kj_per_mol": -0.1}